One bond to hydrogen stretched or pressed: computed positions (Å) and forces (eV/Å, ±0.009); atoms in the order of the SMILES, hydrogens last

molecule,bond,relaxed length (Å),length (Å),"force on H, away from its neighbour (eV/Å)",energy above the relaxed shape (eV)
N#C/C=N\CCc1ccccc1,C10–H20,1.081,0.951,6.664,0.379

N#C/C=N\CCc1ccccc1

atom x y z Fx Fy Fz
N1 -1.606 -2.579 -0.585 -0.003 0.000 -0.003
C2 -0.700 -2.148 -1.162 -0.012 -0.003 0.010
C3 0.447 -1.640 -1.894 0.026 -0.004 -0.008
N4 0.551 -0.466 -2.369 -0.009 0.007 -0.007
C5 -0.518 0.488 -2.147 0.004 -0.021 0.030
C6 -0.065 1.521 -1.107 -0.012 -0.008 -0.020
C7 0.097 0.908 0.256 0.007 -0.010 0.009
C8 -1.011 0.732 1.084 -0.042 -0.011 0.024
C9 -0.886 0.104 2.317 0.036 0.062 -0.128
C10 0.355 -0.357 2.741 -0.572 2.923 -5.719
C11 1.469 -0.184 1.926 -0.079 0.052 -0.084
C12 1.338 0.443 0.691 0.056 0.002 -0.015
H13 1.260 -2.342 -2.033 -0.011 0.009 0.005
H14 -1.446 0.013 -1.812 0.006 0.004 -0.007
H15 -0.701 0.989 -3.095 0.002 0.013 -0.015
H16 0.873 1.965 -1.441 0.000 -0.001 0.005
H17 -0.816 2.310 -1.075 0.004 0.009 0.003
H18 -1.981 1.083 0.756 -0.001 0.003 -0.004
H19 -1.756 -0.029 2.944 -0.008 -0.006 0.012
H20 0.443 -0.789 3.584 0.611 -3.022 5.908
H21 2.437 -0.537 2.250 0.008 -0.004 0.010
H22 2.205 0.572 0.057 -0.012 0.005 -0.005